## Deprotonation enthalpies, computed (gas phase, 298.15 K, from a machine-learned potential, ±2 kJ/mol)

### C#CC1COC(CC)C1

ion formed	atom	deprotonation enthalpy (kJ/mol)
[C-]#CC1COC(CC)C1	C	1573

### C#CC1COC(CN)C1

ion formed	atom	deprotonation enthalpy (kJ/mol)
[C-]#CC1COC(CN)C1	C	1569
C#CC1COC(C[NH-])C1	N	1639

### C#CC1COC(Cl)C1

ion formed	atom	deprotonation enthalpy (kJ/mol)
[C-]#CC1COC(Cl)C1	C	1553

### C#CC1COC(F)C1

ion formed	atom	deprotonation enthalpy (kJ/mol)
[C-]#CC1COC(F)C1	C	1558

### C#CC1COC(OO)C1

ion formed	atom	deprotonation enthalpy (kJ/mol)
C#CC1COC(O[O-])C1	O	1513
[C-]#CC1COC(OO)C1	C	1555

### C#CC1COC(S)C1

ion formed	atom	deprotonation enthalpy (kJ/mol)
C#CC1COC([S-])C1	S	1443
[C-]#CC1COC(S)C1	C	1561

### C=CC1CC(C=O)CO1

ion formed	atom	deprotonation enthalpy (kJ/mol)
C=CC1C[C-](C=O)CO1	C	1498